Conformers (calculated, gas phase, atoms numbered as in the SMILES, hydrogens last, ±0.4 kJ/mol):

**CN[C@]1(C(F)(F)F)C[C@](N)(NC(C)=O)[C@H]([N+](=O)[O-])N1CN**

conformer: shape | relative energy (kJ/mol)
- 1: C1-N2-C3-C4 60°; N2-C3-C4-F5 -75°; C8-C9-N10-H28 -173°; C8-C9-N11-C12 180°; C9-N11-C12-C13 169°; hydrogen bond N2-H···O17 2.11 Å; hydrogen bond N10-H···O14 2.11 Å | 0.00
- 2: C1-N2-C3-C4 -169°; N2-C3-C4-F5 171°; C8-C9-N10-H28 -175°; C8-C9-N11-C12 176°; C9-N11-C12-C13 169°; hydrogen bond N10-H···O14 2.09 Å | 8.40
- 3: C1-N2-C3-C4 64°; N2-C3-C4-F5 45°; C8-C9-N10-H28 171°; C8-C9-N11-C12 70°; C9-N11-C12-C13 178°; hydrogen bond N10-H···O14 2.27 Å; hydrogen bond N11-H···O17 2.16 Å | 8.68
- 4: C1-N2-C3-C4 59°; N2-C3-C4-F5 162°; C8-C9-N10-H28 172°; C8-C9-N11-C12 -40°; C9-N11-C12-C13 -172°; hydrogen bond N2-H···O14 2.05 Å | 13.31
- 5: C1-N2-C3-C4 60°; N2-C3-C4-F5 45°; C8-C9-N10-H28 45°; C8-C9-N11-C12 -39°; C9-N11-C12-C13 177°; hydrogen bond N2-H···O14 2.07 Å | 16.64

**CN[C@]1(C(F)(F)F)C[C@@](N)(NC(C)=O)[C@@H]([N+](=O)[O-])N1CN**

- 1: C1-N2-C3-C4 58°; N2-C3-C4-F5 167°; C8-C9-N10-H28 62°; C8-C9-N11-C12 179°; C9-N11-C12-C13 -169°; hydrogen bond N10-H···O14 2.12 Å | 0.00
- 2: C1-N2-C3-C4 59°; N2-C3-C4-F5 47°; C8-C9-N10-H28 62°; C8-C9-N11-C12 178°; C9-N11-C12-C13 -174°; hydrogen bond N10-H···O14 2.15 Å | 0.46
- 3: C1-N2-C3-C4 55°; N2-C3-C4-F5 45°; C8-C9-N10-H28 72°; C8-C9-N11-C12 -69°; C9-N11-C12-C13 173°; hydrogen bond N2-H···N10 2.24 Å; hydrogen bond N10-H···O14 2.10 Å; hydrogen bond N11-H···O18 2.10 Å | 3.49
- 4: C1-N2-C3-C4 -176°; N2-C3-C4-F5 -68°; C8-C9-N10-H28 175°; C8-C9-N11-C12 170°; C9-N11-C12-C13 -169°; hydrogen bond N10-H···O14 2.19 Å | 19.42

**C#CNN[C@]1(O)c2nc(Nc3nnc(Cl)s3)sc2[C@@]1(F)[C@H](O)Cl**

- 1: C2-N3-N4-C5 -57°; N3-N4-C5-O6 171°; N4-C5-O6-H27 56°; N8-C9-N10-C11 -3°; C9-N10-C11-N12 -179° | 0.00
- 2: C2-N3-N4-C5 -101°; N3-N4-C5-O6 -48°; N4-C5-O6-H27 48°; N8-C9-N10-C11 179°; C9-N10-C11-N12 2° | 6.66
- 3: C2-N3-N4-C5 56°; N3-N4-C5-O6 61°; N4-C5-O6-H27 179°; N8-C9-N10-C11 -1°; C9-N10-C11-N12 -180°; hydrogen bond O6-H···O22 2.11 Å | 7.42
- 4: C2-N3-N4-C5 -87°; N3-N4-C5-O6 -35°; N4-C5-O6-H27 12°; N8-C9-N10-C11 179°; C9-N10-C11-N12 1°; hydrogen bond O22-H···O6 2.05 Å | 16.61
- 5: C2-N3-N4-C5 -89°; N3-N4-C5-O6 -37°; N4-C5-O6-H27 168°; N8-C9-N10-C11 178°; C9-N10-C11-N12 0°; hydrogen bond O6-H···O22 1.92 Å | 16.93

**C#CNN[C@]1(O)c2nc(Nc3nnc(Cl)s3)sc2[C@@]1(F)[C@@H](O)Cl**

- 1: C2-N3-N4-C5 86°; N3-N4-C5-O6 -68°; N4-C5-O6-H27 23°; N8-C9-N10-C11 0°; C9-N10-C11-N12 -180°; hydrogen bond O22-H···O6 1.94 Å | 0.00
- 2: C2-N3-N4-C5 86°; N3-N4-C5-O6 60°; N4-C5-O6-H27 -41°; N8-C9-N10-C11 -2°; C9-N10-C11-N12 180°; hydrogen bond O22-H···O6 1.95 Å | 11.61
- 3: C2-N3-N4-C5 -147°; N3-N4-C5-O6 172°; N4-C5-O6-H27 -49°; N8-C9-N10-C11 -1°; C9-N10-C11-N12 179° | 11.96
- 4: C2-N3-N4-C5 149°; N3-N4-C5-O6 -59°; N4-C5-O6-H27 29°; N8-C9-N10-C11 -2°; C9-N10-C11-N12 -179° | 27.42
- 5: C2-N3-N4-C5 90°; N3-N4-C5-O6 65°; N4-C5-O6-H27 -51°; N8-C9-N10-C11 179°; C9-N10-C11-N12 0°; hydrogen bond O22-H···O6 2.16 Å | 30.03